Conformers of CC(=O)N(/C=C(\n1ccnn1)[N+](=O)[O-])c1noc(F)n1 (calculated, gas phase, atoms numbered as in the SMILES, hydrogens last, from a machine-learned potential, ±0.4 kJ/mol):

conformer: shape | relative energy (kJ/mol)
1: C1-C2-N4-C5 -173°; C2-N4-C5-C6 -173°; C5-C6-N7-C8 -124°; C5-C6-N12-O13 -178°; C2-N4-C15-N16 -123° | 0.0
2: C1-C2-N4-C5 -173°; C2-N4-C5-C6 -175°; C5-C6-N7-C8 -124°; C5-C6-N12-O13 3°; C2-N4-C15-N16 56° | 1.8
3: C1-C2-N4-C5 -156°; C2-N4-C5-C6 34°; C5-C6-N7-C8 -129°; C5-C6-N12-O13 -176°; C2-N4-C15-N16 -159° | 10.2
4: C1-C2-N4-C5 -157°; C2-N4-C5-C6 34°; C5-C6-N7-C8 -129°; C5-C6-N12-O13 -175°; C2-N4-C15-N16 16° | 12.3